## Calculated proton affinities of CC(C)(C)C1COC(c2ccccc2)C1 (isolated molecules, 298.15 K, machine-learned potential, ±0.6 kcal/mol)

ion formed,atom,proton affinity (kcal/mol)
CC(C)(C)C1C[OH+]C(c2ccccc2)C1,O,207.6